Conformers, computed (isolated molecules, atoms numbered as in the SMILES, hydrogens last, ±0.4 kJ/mol):

C=CCN/C=C\OC:

conformer: shape | energy above the lowest (kJ/mol)
1: C1-C2-C3-N4 2°; C2-C3-N4-C5 73°; C3-N4-C5-C6 -145°; C5-C6-O7-C8 -179° | 0.00
2: C1-C2-C3-N4 -123°; C2-C3-N4-C5 -73°; C3-N4-C5-C6 143°; C5-C6-O7-C8 -155° | 1.28
3: C1-C2-C3-N4 124°; C2-C3-N4-C5 172°; C3-N4-C5-C6 144°; C5-C6-O7-C8 174° | 1.57
4: C1-C2-C3-N4 124°; C2-C3-N4-C5 172°; C3-N4-C5-C6 144°; C5-C6-O7-C8 153° | 1.66
5: C1-C2-C3-N4 123°; C2-C3-N4-C5 72°; C3-N4-C5-C6 -145°; C5-C6-O7-C8 -150° | 2.44

C=CCN/C=C\OC(F)(F)F:

1: C1-C2-C3-N4 0°; C2-C3-N4-C5 75°; C3-N4-C5-C6 -152°; C5-C6-O7-C8 -126°; C6-O7-C8-F9 -179° | 0.00
2: C1-C2-C3-N4 123°; C2-C3-N4-C5 167°; C3-N4-C5-C6 151°; C5-C6-O7-C8 132°; C6-O7-C8-F9 60° | 2.05
3: C1-C2-C3-N4 122°; C2-C3-N4-C5 -67°; C3-N4-C5-C6 -149°; C5-C6-O7-C8 -151°; C6-O7-C8-F9 -60° | 2.41
4: C1-C2-C3-N4 -120°; C2-C3-N4-C5 63°; C3-N4-C5-C6 -151°; C5-C6-O7-C8 -130°; C6-O7-C8-F9 -180° | 3.34
5: C1-C2-C3-N4 -8°; C2-C3-N4-C5 165°; C3-N4-C5-C6 149°; C5-C6-O7-C8 128°; C6-O7-C8-F9 59° | 3.39

C=CCN/C=C\Oc1ccccc1:

1: C1-C2-C3-N4 2°; C2-C3-N4-C5 74°; C3-N4-C5-C6 -144°; C5-C6-O7-C8 134°; C6-O7-C8-C9 -19° | 0.00
2: C1-C2-C3-N4 1°; C2-C3-N4-C5 73°; C3-N4-C5-C6 -149°; C5-C6-O7-C8 -137°; C6-O7-C8-C9 -163° | 1.40
3: C1-C2-C3-N4 120°; C2-C3-N4-C5 170°; C3-N4-C5-C6 142°; C5-C6-O7-C8 -138°; C6-O7-C8-C9 -162° | 2.59
4: C1-C2-C3-N4 121°; C2-C3-N4-C5 170°; C3-N4-C5-C6 142°; C5-C6-O7-C8 -137°; C6-O7-C8-C9 -160° | 2.68
5: C1-C2-C3-N4 124°; C2-C3-N4-C5 169°; C3-N4-C5-C6 146°; C5-C6-O7-C8 137°; C6-O7-C8-C9 -19° | 3.42

C=CCN/C=C\[S@@](C)=O:

1: C1-C2-C3-N4 124°; C2-C3-N4-C5 -64°; C3-N4-C5-C6 -163°; C5-C6-S7-C8 -86°; hydrogen bond N4-H···O9 1.93 Å | 0.00
2: C1-C2-C3-N4 -123°; C2-C3-N4-C5 -157°; C3-N4-C5-C6 -160°; C5-C6-S7-C8 -88°; hydrogen bond N4-H···O9 1.93 Å | 0.64
3: C1-C2-C3-N4 4°; C2-C3-N4-C5 -152°; C3-N4-C5-C6 -163°; C5-C6-S7-C8 -88°; hydrogen bond N4-H···O9 1.92 Å | 1.06
4: C1-C2-C3-N4 125°; C2-C3-N4-C5 -165°; C3-N4-C5-C6 -161°; C5-C6-S7-C8 -87°; hydrogen bond N4-H···O9 1.92 Å | 5.22
5: C1-C2-C3-N4 -124°; C2-C3-N4-C5 61°; C3-N4-C5-C6 159°; C5-C6-S7-C8 -130°; hydrogen bond N4-H···O9 1.97 Å | 6.29

C=CCN/C=C/[Si](C)(C)C:

1: C1-C2-C3-N4 121°; C2-C3-N4-C5 178°; C3-N4-C5-C6 -12°; C5-C6-Si7-C8 118° | 0.00
2: C1-C2-C3-N4 0°; C2-C3-N4-C5 75°; C3-N4-C5-C6 5°; C5-C6-Si7-C8 122° | 1.64
3: C1-C2-C3-N4 -125°; C2-C3-N4-C5 -73°; C3-N4-C5-C6 -13°; C5-C6-Si7-C8 118° | 2.12
4: C1-C2-C3-N4 -12°; C2-C3-N4-C5 -180°; C3-N4-C5-C6 -13°; C5-C6-Si7-C8 -2° | 2.18
5: C1-C2-C3-N4 -2°; C2-C3-N4-C5 74°; C3-N4-C5-C6 -156°; C5-C6-Si7-C8 -117° | 3.36

C=CCN/C=C\[Si](C)(C)C:

1: C1-C2-C3-N4 -3°; C2-C3-N4-C5 76°; C3-N4-C5-C6 -158°; C5-C6-Si7-C8 179° | 0.00
2: C1-C2-C3-N4 120°; C2-C3-N4-C5 78°; C3-N4-C5-C6 -149°; C5-C6-Si7-C8 138° | 2.46
3: C1-C2-C3-N4 120°; C2-C3-N4-C5 166°; C3-N4-C5-C6 152°; C5-C6-Si7-C8 61° | 2.80
4: C1-C2-C3-N4 121°; C2-C3-N4-C5 78°; C3-N4-C5-C6 -151°; C5-C6-Si7-C8 47° | 3.04
5: C1-C2-C3-N4 8°; C2-C3-N4-C5 -163°; C3-N4-C5-C6 -153°; C5-C6-Si7-C8 -179° | 3.99